**Heats of reaction, calculated (gas phase, 298.15 K, ±0.03 eV)**

reaction                                                                                     ΔH (eV)
Brc1cccc(-c2ccccc2)c1 + chlorine, ClCl -> Clc1cc(Br)cc(-c2ccccc2)c1 + hydrogen chloride, Cl  -1.249
Brc1cccc(-c2ccccc2)c1 + chlorine, ClCl -> Clc1ccc(-c2cccc(Br)c2)cc1 + hydrogen chloride, Cl  -1.269
ClC1CCNCC1 + chlorine, ClCl -> ClC1CCNC(Cl)C1 + hydrogen chloride, Cl                        -1.566
ClC1CCNCC1 + water, O -> OC1CCNCC1 + hydrogen chloride, Cl                                   0.253
C1CNCC2CCC2C1 + hydrogen, [H][H] -> C1CCCCNCCC1                                              -1.087
C1CNCC2CCC2C1 + chlorine, ClCl -> ClC1CC2CNCCCC12 + hydrogen chloride, Cl                    -1.446
O=C(O)OCC1CO1 + water, O -> O=C(O)OCC(O)CO                                                   -1.043
O=C(O)OCC1CO1 + methanol, CO -> COC(=O)OCC1CO1 + water, O                                    -0.206